Calculated positions (Å), relaxed molecules. Atoms in the order of the SMILES, hydrogens last

**C=COCC(=C)B(O)O**

atom,x (Å),y (Å),z (Å)
C1,-2.886,1.187,0.226
C2,-2.120,0.836,-0.807
O3,-0.903,0.234,-0.765
C4,-0.392,-0.054,0.540
C5,0.948,-0.713,0.404
C6,1.221,-1.801,1.135
B7,2.030,-0.114,-0.567
O8,1.714,0.771,-1.552
O9,3.327,-0.500,-0.414
H10,-3.833,1.657,0.019
H11,-2.610,1.026,1.255
H12,-2.420,1.007,-1.830
H13,-1.099,-0.698,1.069
H14,-0.309,0.890,1.089
H15,0.483,-2.248,1.792
H16,2.198,-2.262,1.097
H17,0.760,0.885,-1.609
H18,3.889,-0.104,-1.083

Bonds of each atom but hydrogen, with their lengths:
C1: C2 1.333, H10 1.077, H11 1.077
C2: C1 1.333, O3 1.358, H12 1.080
O3: C2 1.358, C4 1.431
C4: O3 1.431, C5 1.499, H13 1.093, H14 1.095
C5: C4 1.499, C6 1.339, B7 1.572
C6: C5 1.339, H15 1.084, H16 1.081
B7: C5 1.572, O8 1.361, O9 1.362
O8: B7 1.361, H17 0.962
O9: B7 1.362, H18 0.959

Angles: C1–C2–O3 127°, C2–O3–C4 116°, O3–C4–C5 109°, C4–C5–C6 119°, C4–C5–B7 120°, C6–C5–B7 120°, C5–B7–O8 122°, C5–B7–O9 119°, O8–B7–O9 119°

**CC(C)(C)[C@@H]1O[C@@H]1O**

atom,x (Å),y (Å),z (Å)
C1,1.422,-0.965,-0.210
C2,0.008,-0.406,-0.361
C3,-0.928,-1.502,-0.878
C4,-0.001,0.755,-1.349
C5,-0.480,-0.037,1.028
O6,-1.519,0.956,1.172
C7,-0.246,1.208,1.743
O8,0.534,2.193,1.182
H9,1.794,-1.314,-1.174
H10,2.102,-0.197,0.162
H11,1.442,-1.807,0.483
H12,-0.943,-2.358,-0.201
H13,-1.946,-1.126,-0.976
H14,-0.595,-1.851,-1.856
H15,0.212,0.371,-2.347
H16,0.744,1.505,-1.096
H17,-0.977,1.238,-1.366
H18,-0.647,-0.912,1.652
H19,-0.255,1.216,2.828
H20,0.282,3.034,1.568

Bonds of each atom but hydrogen, with their lengths:
C1: C2 1.528, H9 1.091, H10 1.091, H11 1.091
C2: C1 1.528, C3 1.531, C4 1.525, C5 1.518
C3: C2 1.531, H12 1.091, H13 1.090, H14 1.090
C4: C2 1.525, H15 1.090, H16 1.087, H17 1.089
C5: C2 1.518, O6 1.444, C7 1.455, H18 1.088
O6: C5 1.444, C7 1.418
C7: C5 1.455, O6 1.418, O8 1.376, H19 1.085
O8: C7 1.376, H20 0.959

Angles: C1–C2–C3 110°, C1–C2–C4 110°, C1–C2–C5 107°, C3–C2–C4 109°, C3–C2–C5 107°, C4–C2–C5 114°, C2–C5–O6 119°, C2–C5–C7 127°, O6–C5–C7 59°, C5–O6–C7 61°, C5–C7–O6 60°, C5–C7–O8 120°, O6–C7–O8 118°